Isomers, calculated (isolated molecules, 298.15 K):

C12H16N2O (±0.011 eV):

| isomer | enthalpy above the lowest of these (eV) |
| --- | --- |
| CC(=O)NC/N=C/CCc1ccccc1 | 0.000 |
| CC(=O)NC/N=C\CCc1ccccc1 | 0.088 |

C12H12F3NO2 (±0.012 eV):

| isomer | enthalpy above the lowest of these (eV) |
| --- | --- |
| NC[C@@H]1COC(=O)[C@H]1c1ccc(C(F)(F)F)cc1 | 0.000 |
| NC[C@@H]1COC(=O)[C@@H]1c1ccc(C(F)(F)F)cc1 | 0.035 |

C9H15F2N (±0.02 eV):

| isomer | enthalpy above the lowest of these (eV) |
| --- | --- |
| FC(F)[C@@H]1CC[C@@H]2CCC[C@@H]2N1 | 0.000 |
| FC(F)[C@@H]1CC[C@@H]2NCCC[C@H]21 | 0.065 |
| C=C[C@@H](CN)C[C@H](C=C)C(F)F | 1.450 |